Reaction enthalpies from bond strengths (computed, isolated molecules, 298.15 K, bond dissociation enthalpies in kcal/mol, machine-learned potential, ±0.5 kcal/mol):

COCC(C)(N)O + F -> CF + COCC(N)O
Broken: C-C in COCC(C)(N)O 87.6, F-H in F 136.3
Formed: C-F in CF 110.3, C-H in COCC(N)O 94.4
ΔH = 223.9 - 204.7 = 19.2 kcal/mol